# Vibrations of CC[C@@H]1C[C@@H](N)[C@H](F)c2cn(CN[C@H]3CCNC[C@H]3NN)cc21, C16H29FN6 (computed, gas phase, harmonic)

Frequencies (harmonic, cm-1): 19, 31, 41, 55, 86, 98, 101, 126, 130, 160, 172, 176, 198, 221, 231, 235, 254, 269, 271, 281, 302, 338, 343, 361, 395, 400, 417, 431, 440, 489, 495, 498, 512, 526, 597, 609, 634, 653, 660, 697, 714, 754, 766, 789, 798, 800, 824, 835, 856, 865, 889, 895, 920, 933, 960, 962, 984, 992, 1006, 1017, 1034, 1038, 1062, 1065, 1080, 1083, 1097, 1113, 1121, 1141, 1142, 1151, 1164, 1173, 1177, 1178, 1196, 1202, 1222, 1228, 1244, 1248, 1270, 1280, 1290, 1297, 1317, 1326, 1328, 1332, 1335, 1346, 1359, 1366, 1371, 1376, 1382, 1388, 1389, 1409, 1416, 1422, 1433, 1436, 1441, 1455, 1477, 1486, 1489, 1493, 1500, 1507, 1510, 1512, 1516, 1522, 1523, 1573, 1608, 1655, 1681, 2905, 2923, 2987, 2998, 3028, 3030, 3031, 3035, 3063, 3067, 3070, 3076, 3083, 3083, 3087, 3088, 3093, 3106, 3108, 3119, 3247, 3256, 3446, 3458, 3492, 3543, 3545, 3561, 3580
Zero-point energy: 1217.7 kJ/mol
Entropy at 298.15 K (vibrations below 60 cm^-1 counted as 60): 645.6 J/(mol K)
Rotational constants (GHz): 0.484, 0.138, 0.129